Geometry (computed, gas phase, Å, at the energy minimum):

**O=C(CS)OC(=O)Cc1ccco1, C8H8O4S**

Rotational constants (GHz): 0.863, 0.637, 0.424

21
C8H8O4S
H -0.6387 -1.1173 1.9088
O -1.1699 1.1108 0.9328
H 2.6022 -2.1912 -0.3357
C -1.6005 -1.1490 1.4015
C 2.2399 -1.1791 -0.3351
S -1.7790 -2.7916 0.6845
H 0.4087 -1.1994 -1.6546
H 0.6188 2.6538 -1.3905
C 1.1013 -0.6597 -1.0333
H -2.3715 -0.9519 2.1466
O -2.1041 -0.1045 -0.7213
C 1.0465 0.6637 -0.7387
C 0.0971 1.7508 -1.0809
C -1.6505 -0.0397 0.3852
H 3.6356 -0.0246 0.9714
C -0.7967 2.1539 0.0750
H -0.5455 1.4238 -1.8955
O 2.0667 1.0035 0.0998
O -1.1203 3.2635 0.3447
H -2.8210 -2.4844 -0.0950
C 2.7809 -0.1313 0.3302

**O=C(C[SiH3])OC(=O)COC(F)(F)F, C5H7F3O4Si**

Rotational constants (GHz): 0.840, 0.620, 0.427

20
C5H7F3O4Si
F -1.8019 -0.4486 -2.1117
O 0.6630 -0.9860 1.8933
C 1.2365 -1.5048 -0.8264
C 0.5878 0.1425 1.4983
H 0.2204 2.1767 1.9710
O 1.3559 0.6057 0.4511
O -0.1572 -1.2251 -0.9524
H -2.7428 2.3574 1.7366
O 3.1859 -0.1641 -0.5708
H -1.6131 1.8025 -0.3203
H -0.5283 0.9830 3.0612
F 0.1578 0.3910 -2.4499
C 2.0375 -0.3257 -0.3078
F -0.2939 -1.5859 -3.1439
H 1.3198 -2.3160 -0.1112
Si -1.9054 1.3575 1.0515
C -0.5145 -0.7243 -2.1492
H -2.5853 0.0525 1.0327
C -0.2898 1.2162 2.0259
H 1.6675 -1.8046 -1.7779

**O=C(C[SiH3])OC(=O)C[SiH3], C4H10O3Si2**

Rotational constants (GHz): 1.532, 0.724, 0.565

19
C4H10O3Si2
H 0.5417 2.5087 2.7561
H 0.5675 1.2229 -2.1135
O 0.9014 -0.7510 0.5381
H 1.8837 -1.4269 -1.6008
H -1.3285 0.1271 2.8503
O 0.9868 -0.9958 2.7615
Si -0.4236 2.1174 1.7153
H -1.6741 2.8801 1.8732
C -0.8433 0.2839 1.8888
H 0.1481 2.3732 0.3814
O -0.8582 -2.0340 -0.0415
H -1.2682 -0.1290 -2.8871
H -1.5325 0.0078 1.0926
Si 0.1967 -0.0533 -2.7503
H 0.8327 -0.1556 -4.0750
C 0.1693 -1.4888 -0.3426
H 0.5288 -2.4209 -2.1922
C 0.8011 -1.4938 -1.6918
C 0.3704 -0.5720 1.8375

**O=C(C[SiH3])OC(=O)Cc1ccc(Cl)cc1, C10H11ClO3Si**

Rotational constants (GHz): 0.728, 0.329, 0.273

26
C10H11ClO3Si
C -1.5858 1.9755 0.6230
H 0.5225 -0.7569 2.3577
C -0.6007 2.3165 1.5381
H 0.9299 1.6279 2.8705
H 2.6108 0.5180 -0.1141
C 1.4269 -0.5493 -2.3706
H -2.5528 0.3614 -0.3994
C -0.0940 -2.5996 0.2618
Cl -0.3064 3.9850 1.8925
C -1.0542 -0.3638 0.9499
H -1.7013 -2.3249 1.5535
C -0.0703 0.0056 1.8675
H 1.1031 -0.2276 -3.3578
O 0.7701 -2.0131 -0.6612
C 0.1648 1.3417 2.1643
Si 1.9883 0.9570 -1.3740
O 0.2373 -3.6397 0.7394
H -2.1651 2.7491 0.1416
O -0.8444 -1.2710 -2.0689
C -1.8017 0.6338 0.3292
C 0.3046 -1.2835 -1.7268
H 2.9773 1.6784 -2.1950
H 2.2874 -1.2118 -2.4654
H -2.0586 -1.9167 -0.1275
C -1.3220 -1.8203 0.6667
H 0.8342 1.8282 -1.0953

**O=C(Cc1ccc(Cl)cc1)OC(=O)CC(F)(F)F, C11H8ClF3O3**

Rotational constants (GHz): 0.416, 0.302, 0.197

26
C11H8ClF3O3
F 2.2611 1.2653 -1.6205
H 0.9256 -0.7181 2.4400
C -2.7395 0.9674 0.2980
C 1.2057 -0.8331 -1.8255
F 3.4877 -0.3994 -2.2344
H 1.2250 -1.7246 -2.4498
H -2.6533 -0.9093 1.3172
C -2.0993 -0.0259 1.0250
C -0.0605 1.2418 0.9980
O 0.3734 -2.0938 -0.0462
C 1.3673 -1.2303 -0.3832
Cl -2.8110 3.3360 -0.9930
H 0.9843 1.3480 1.2567
H -0.1478 3.1323 -0.0319
C 0.0554 -2.2811 1.3096
F 2.0381 0.4306 -3.5923
H 0.2306 -0.3626 -1.9477
H -0.6347 -1.3025 3.0192
O 2.2304 -0.8770 0.3647
H -3.7791 0.8727 0.0218
C -2.0229 2.0982 -0.0777
C -0.7548 0.0968 1.3799
C -0.6883 2.2472 0.2684
C 2.2655 0.1227 -2.3092
C -0.0737 -1.0184 2.1315
O -0.1852 -3.3830 1.6812